Isomers, computed (isolated molecules, 298.15 K)

**C6H5N (±1.4 kJ/mol)**

| isomer | enthalpy above the lowest of these (kJ/mol) |
| --- | --- |
| C#Cc1cc[nH]c1 | 0 |
| CC#C/C=C\C#N | 40 |
| C#Cn1cccc1 | 57 |

**C9H10ClN3O3S (±3 kJ/mol)**

| isomer | enthalpy above the lowest of these (kJ/mol) |
| --- | --- |
| O=S(=O)(c1cnnc(Cl)n1)[C@@H]1CC[C@H]2C[C@H]2O1 | 355 |
| O=C(NC(=O)N1CCCO[C@@H]1Cl)c1cnsc1 | 0 |
| C#Cn1nc(O)c2c1CN[C@@H](S(C)(=O)=O)[C@@H]2Cl | 329 |